Computed electron affinities of radicals (gas phase, 298.15 K, machine-learned potential, ±0.6 kcal/mol)

{"radical": "[CH2]C(=O)Oc1ccncc1Br", "anion": "[CH2-]C(=O)Oc1ccncc1Br", "electron_affinity_kcal_per_mol": 61.1}
{"radical": "[CH2]C(=O)Oc1ccncc1C", "anion": "[CH2-]C(=O)Oc1ccncc1C", "electron_affinity_kcal_per_mol": 56.7}
{"radical": "[CH2]C(=O)Oc1ccncc1C(=O)O", "anion": "[CH2-]C(=O)Oc1ccncc1C(=O)O", "electron_affinity_kcal_per_mol": 71.7}
{"radical": "CC(=O)Oc1ccncc1C([O])=O", "anion": "CC(=O)Oc1ccncc1C(=O)[O-]", "electron_affinity_kcal_per_mol": 93.4}
{"radical": "[CH2]C(=O)Oc1ccncc1C(C)C", "anion": "[CH2-]C(=O)Oc1ccncc1C(C)C", "electron_affinity_kcal_per_mol": 57.4}
{"radical": "[CH2]C(=O)Oc1ccncc1C(F)(F)F", "anion": "[CH2-]C(=O)Oc1ccncc1C(F)(F)F", "electron_affinity_kcal_per_mol": 63.4}
{"radical": "[CH2]C(=O)Oc1ccncc1C(N)=O", "anion": "[CH2-]C(=O)Oc1ccncc1C(N)=O", "electron_affinity_kcal_per_mol": 67.4}
{"radical": "CC(=O)Oc1ccncc1C([NH])=O", "anion": "CC(=O)Oc1ccncc1C([NH-])=O", "electron_affinity_kcal_per_mol": 79.0}